## Calculated electron affinities of radicals (gas phase, 298.15 K, machine-learned potential, ±1.8 kJ/mol)

{"radical": "C1C[N]C1", "anion": "C1C[N-]C1", "electron_affinity_kj_per_mol": 50.6}
{"radical": "C1CC(C2CC2)[N]1", "anion": "C1CC(C2CC2)[N-]1", "electron_affinity_kj_per_mol": 74.1}
{"radical": "C#CC1CC[N]1", "anion": "C#CC1CC[N-]1", "electron_affinity_kj_per_mol": 90.9}
{"radical": "[C]#CC1CCN1", "anion": "[C-]#CC1CCN1", "electron_affinity_kj_per_mol": 297.4}